Bonds broken and formed, calculated (isolated molecules, 298.15 K, bond dissociation enthalpies in kJ/mol, ±2 kJ/mol)

CC(=O)C(C)CCS + S -> CC(=O)C(C)CS + CS
Broken: C-C in CC(=O)C(C)CCS 354.8, S-H in S 380.5
Formed: C-S in CC(=O)C(C)CS 320.2, C-H in CS 396.7
ΔH = 735.3 - 716.9 = 18.4 kJ/mol

C#CCC(O)C=CC=O + OO -> O=CC=CO + C#CCC(O)O
Broken: C-C in C#CCC(O)C=CC=O 415.8, O-O in OO 209.5
Formed: C-O in O=CC=CO 498.0, C-O in C#CCC(O)O 418.2
ΔH = 625.3 - 916.2 = -290.9 kJ/mol

O=[N+]([O-])c1ncc[nH]1 + CCl -> C[N+](=O)[O-] + Clc1ncc[nH]1
Broken: N-C in O=[N+]([O-])c1ncc[nH]1 308.5, C-Cl in CCl 349.7
Formed: N-C in C[N+](=O)[O-] 253.2, C-Cl in Clc1ncc[nH]1 414.1
ΔH = 658.2 - 667.3 = -9.1 kJ/mol

SC1CCCC(Cl)N1 + OO -> O + OC1(Cl)CCCC(S)N1
Broken: H-C in SC1CCCC(Cl)N1 398.7, O-O in OO 209.5
Formed: H-O in O 496.4, C-O in OC1(Cl)CCCC(S)N1 396.0
ΔH = 608.2 - 892.4 = -284.2 kJ/mol

CSCCC(CN)CS + ClCl -> CSCCC(Cl)CN + SCCl
Broken: C-C in CSCCC(CN)CS 344.8, Cl-Cl in ClCl 242.0
Formed: C-Cl in CSCCC(Cl)CN 364.5, C-Cl in SCCl 318.0
ΔH = 586.8 - 682.5 = -95.7 kJ/mol